Bond lengths and angles (calculated, isolated molecules, atoms numbered as in the SMILES, hydrogens last):

CN([C@H]1CCC[C@H]2CCNC[C@H]2C1)[C@@H]1CNCSC1

bond: length (Å)
C1-N2: 1.459
N2-C3: 1.479
C3-C4: 1.529
C4-C5: 1.527
C5-C6: 1.530
C6-C7: 1.526
C7-C8: 1.526
C8-C9: 1.531
C9-N10: 1.466
N10-C11: 1.454
C11-C12: 1.534
C12-C13: 1.530
N2-C14: 1.472
C14-C15: 1.550
C15-N16: 1.456
N16-C17: 1.438
C17-S18: 1.852
S18-C19: 1.802
C13-C3: 1.531
C19-C14: 1.531
C12-C7: 1.550
C1-H20: 1.087
C1-H21: 1.086
C1-H22: 1.099
C3-H23: 1.091
C4-H24: 1.093
C4-H25: 1.093
C5-H26: 1.095
C5-H27: 1.091
C6-H28: 1.092
C6-H29: 1.095
C7-H30: 1.093
C8-H31: 1.091
C8-H32: 1.094
C9-H33: 1.091
C9-H34: 1.097
N10-H35: 1.009
C11-H36: 1.102
C11-H37: 1.090
C12-H38: 1.093
C13-H39: 1.094
C13-H40: 1.094
C14-H41: 1.102
C15-H42: 1.086
C15-H43: 1.090
N16-H44: 1.011
C17-H45: 1.087
C17-H46: 1.089
C19-H47: 1.088
C19-H48: 1.091

angle: value (degrees)
C1-N2-C3: 111.3
C1-N2-C14: 110.2
C3-N2-C14: 114.6
N2-C3-C4: 113.9
N2-C3-C13: 110.0
C4-C3-C13: 113.5
C3-C4-C5: 114.4
C4-C5-C6: 113.6
C5-C6-C7: 115.7
C6-C7-C8: 110.0
C6-C7-C12: 115.2
C8-C7-C12: 109.5
C7-C8-C9: 111.4
C8-C9-N10: 109.5

CN([C@H]1CCC[C@H]2CCNC[C@@H]2C1)[C@@H]1CNCSC1

bond: length (Å)
C1-N2: 1.452
N2-C3: 1.470
C3-C4: 1.535
C4-C5: 1.528
C5-C6: 1.528
C6-C7: 1.530
C7-C8: 1.527
C8-C9: 1.520
C9-N10: 1.457
N10-C11: 1.457
C11-C12: 1.525
C12-C13: 1.536
N2-C14: 1.460
C14-C15: 1.534
C15-N16: 1.459
N16-C17: 1.439
C17-S18: 1.824
S18-C19: 1.811
C13-C3: 1.543
C19-C14: 1.535
C12-C7: 1.531
C1-H20: 1.089
C1-H21: 1.098
C1-H22: 1.088
C3-H23: 1.093
C4-H24: 1.091
C4-H25: 1.094
C5-H26: 1.094
C5-H27: 1.092
C6-H28: 1.095
C6-H29: 1.093
C7-H30: 1.098
C8-H31: 1.092
C8-H32: 1.093
C9-H33: 1.102
C9-H34: 1.090
N10-H35: 1.011
C11-H36: 1.092
C11-H37: 1.105
C12-H38: 1.095
C13-H39: 1.093
C13-H40: 1.091
C14-H41: 1.094
C15-H42: 1.089
C15-H43: 1.093
N16-H44: 1.013
C17-H45: 1.088
C17-H46: 1.091
C19-H47: 1.092
C19-H48: 1.088

angle: value (degrees)
C1-N2-C3: 114.0
C1-N2-C14: 115.7
C3-N2-C14: 115.0
N2-C3-C4: 109.3
N2-C3-C13: 115.2
C4-C3-C13: 110.1
C3-C4-C5: 115.6
C4-C5-C6: 116.7
C5-C6-C7: 112.8
C6-C7-C8: 113.3
C6-C7-C12: 113.3
C8-C7-C12: 108.7
C7-C8-C9: 110.2
C8-C9-N10: 109.6

CN([C@H]1CS[C@H]([Si](C)(C)C)[C@H](S(C)(=O)=O)C1)[C@@H]1CC[C@@H](N)S1

bond: length (Å)
C1-N2: 1.452
N2-C3: 1.469
C3-C4: 1.529
C4-S5: 1.808
S5-C6: 1.804
C6-Si7: 1.913
Si7-C8: 1.859
Si7-C9: 1.869
Si7-C10: 1.871
C6-C11: 1.531
C11-S12: 1.806
S12-C13: 1.771
S12=O14: 1.436
S12=O15: 1.436
C11-C16: 1.534
N2-C17: 1.438
C17-C18: 1.534
C18-C19: 1.517
C19-C20: 1.519
C20-N21: 1.437
C20-S22: 1.853
C16-C3: 1.532
S22-C17: 1.869
C1-H23: 1.089
C1-H24: 1.089
C1-H25: 1.098
C3-H26: 1.087
C4-H27: 1.089
C4-H28: 1.092
C6-H29: 1.100
C8-H30: 1.087
C8-H31: 1.092
C8-H32: 1.091
C9-H33: 1.091
C9-H34: 1.092
C9-H35: 1.089
C10-H36: 1.091
C10-H37: 1.091
C10-H38: 1.092
C11-H39: 1.096
C13-H40: 1.088
C13-H41: 1.086
C13-H42: 1.087
C16-H43: 1.095
C16-H44: 1.091
C17-H45: 1.089
C18-H46: 1.091
C18-H47: 1.090
C19-H48: 1.090
C19-H49: 1.093
C20-H50: 1.090
N21-H51: 1.012
N21-H52: 1.010

angle: value (degrees)
C1-N2-C3: 115.3
C1-N2-C17: 113.0
C3-N2-C17: 115.2
N2-C3-C4: 114.8
N2-C3-C16: 108.1
C4-C3-C16: 112.1
C3-C4-S5: 110.4
C4-S5-C6: 97.4
S5-C6-Si7: 109.8
S5-C6-C11: 112.4
Si7-C6-C11: 121.5
C6-Si7-C8: 113.9
C6-Si7-C9: 109.2
C6-Si7-C10: 103.4